Deprotonation enthalpies (calculated, gas phase, 298.15 K, machine-learned potential, ±0.5 kcal/mol):

CC(=O)OCCB(O)O:

| ion formed | atom | deprotonation enthalpy (kcal/mol) |
| --- | --- | --- |
| CC(=O)OCCB([O-])O | O | 355.3 |
| [CH2-]C(=O)OCCB(O)O | C | 357.1 |

CSCOC(=O)O:

| ion formed | atom | deprotonation enthalpy (kcal/mol) |
| --- | --- | --- |
| CSCOC(=O)[O-] | O | 333.4 |